Calculated geometry (gas phase, Å, at the energy minimum)

26
C9H14O3
O -3.258 -0.098 -2.092
C -2.060 0.516 0.449
H 2.827 -1.702 0.014
H 4.683 0.222 1.257
C 2.762 -0.775 0.580
H -4.644 -1.880 -2.191
C -2.891 -0.746 0.210
H 4.404 0.189 -0.493
O -4.325 -1.880 -1.280
H -3.723 -0.801 0.912
H -1.955 0.654 1.523
H 1.783 0.304 -1.035
H 3.019 2.247 -0.093
O -0.601 0.493 -1.507
C 3.921 0.238 0.481
C 1.809 0.329 0.054
C 0.430 0.403 0.596
H -2.292 -1.644 0.376
H 2.664 1.673 1.550
C 2.866 1.364 0.523
H 2.533 -1.007 1.621
H -2.603 1.381 0.060
H 0.310 0.403 1.673
C -3.481 -0.845 -1.167
C -0.683 0.471 -0.146
H -1.494 0.491 -1.875
SMILES: O=C(O)CC/C(O)=C/C1CCC1

26
C9H14O3
H 1.247 4.214 3.134
H 0.164 -0.659 1.552
C -0.582 -2.475 -1.731
H 2.643 1.491 0.565
H -0.319 1.183 2.958
C -1.804 -0.725 -1.891
O 2.387 1.026 -0.243
O 0.567 3.548 2.972
H -2.598 -0.126 -1.449
O 2.355 2.528 2.112
C 1.170 2.524 2.353
C -0.597 -1.110 -0.994
C 0.864 0.165 1.448
C 0.207 1.418 2.031
C 0.620 -0.261 -1.032
H -1.452 -0.238 -2.801
H -0.336 -3.363 -1.153
H -2.375 -2.545 -3.119
H 1.041 -0.066 -2.013
H -2.734 -2.638 -1.385
H -0.543 1.820 1.348
C -2.052 -2.229 -2.130
H -0.957 -1.265 0.024
H 0.074 -2.422 -2.601
C 1.262 0.291 0.005
H 1.746 -0.087 2.040
SMILES: O=C(O)CC/C(O)=C\C1CCC1

26
C11H11ClO3
C 1.181 2.879 -1.896
H -0.941 2.261 -4.464
C 0.958 1.738 -1.137
H -0.806 -2.718 0.248
H 0.681 -2.809 1.180
C -1.010 -2.032 2.261
H 1.496 1.605 -0.213
C 0.044 0.760 -1.557
C -0.195 -2.187 0.975
C 0.495 3.059 -3.088
O 1.176 -0.179 1.037
Cl 0.776 4.484 -4.034
H 1.355 -0.621 1.881
C 0.246 -0.893 0.354
H -1.560 -2.948 2.480
H -0.307 -1.573 5.331
C -0.630 0.975 -2.767
C -0.187 -1.718 3.477
H 1.887 3.628 -1.566
H -1.758 -1.244 2.158
H -1.340 0.234 -3.112
O 0.987 -1.423 3.481
O -0.901 -1.805 4.605
C -0.415 2.110 -3.534
H -0.980 -1.120 -1.282
C -0.254 -0.464 -0.818
SMILES: O=C(O)CC/C(O)=C/c1ccc(Cl)cc1

26
C11H11FO3
H 4.253 2.938 -1.673
C -1.150 -1.056 -0.743
H 1.583 0.718 -1.540
H -0.383 -0.628 -1.373
O 3.292 2.469 0.324
F -4.507 -2.346 -1.058
C -3.325 -2.003 -0.516
C 1.075 0.213 1.106
H 2.662 1.184 1.535
C 0.632 1.399 0.300
H -2.576 -1.232 -2.359
C 2.783 2.254 -0.752
H 0.890 2.316 -1.648
H -0.414 1.268 0.036
C 0.392 -0.933 1.250
C -2.370 -1.403 -1.313
H -1.686 -2.118 2.418
C -0.884 -1.284 0.611
C -1.876 -1.916 1.373
C 1.430 1.643 -0.981
H -3.866 -2.755 1.409
O 2.239 0.355 1.797
C -3.098 -2.275 0.821
H 0.806 -1.653 1.946
O 3.395 2.561 -1.903
H 0.699 2.286 0.934
SMILES: O=C(O)CC/C(O)=C\c1ccc(F)cc1

28
C11H11NO5
O 3.659 -1.586 -1.462
C 3.673 -2.195 -0.416
C -3.133 1.733 1.034
C -1.240 0.468 0.170
H -1.038 -1.621 0.669
O -2.976 5.075 -0.147
C 2.465 -2.656 0.347
H -1.178 3.700 -0.916
O 4.814 -2.538 0.190
C -0.799 1.622 -0.499
N -3.413 4.104 0.454
H 5.536 -2.191 -0.349
O 1.286 -0.250 -1.233
H 0.098 1.585 -1.093
C -2.664 2.850 0.360
H -2.771 -0.326 1.453
C -1.508 2.810 -0.405
H 1.300 -2.922 -1.444
C -0.557 -0.820 0.125
C 1.152 -2.540 -0.431
H -4.037 1.800 1.618
O -4.433 4.107 1.129
H 2.107 -0.663 -1.546
H 2.423 -2.082 1.274
C 0.588 -1.150 -0.503
H 0.414 -3.178 0.051
H 2.648 -3.691 0.637
C -2.416 0.554 0.932
SMILES: O=C(O)CC/C(O)=C/c1ccc([N+](=O)[O-])cc1

28
C11H11NO5
H 1.772 3.379 2.609
C -1.353 0.435 -1.278
H -1.171 -2.229 -0.661
H -2.493 -0.046 -2.727
H 0.096 -2.678 -1.775
C -0.359 -0.558 -1.805
C -1.199 1.199 -0.181
N 3.155 1.297 3.509
C 0.547 0.002 1.190
H -0.197 -0.343 -2.864
O -2.378 -1.757 -3.439
C 1.609 0.033 2.082
H -1.965 1.946 -0.011
H 0.180 -0.956 0.852
C -0.080 1.180 0.761
H 0.591 -0.408 -1.299
H -2.684 -3.996 -3.259
C 1.420 2.446 2.199
H -0.122 3.313 1.002
H 2.093 -0.871 2.417
C 2.035 1.258 2.567
O 3.499 2.389 3.939
O 3.683 0.234 3.808
C 0.365 2.395 1.303
C -1.797 -2.471 -2.655
O -2.010 -3.790 -2.599
O -2.467 0.623 -2.027
C -0.768 -2.024 -1.655
SMILES: O=C(O)CC/C(O)=C\c1ccc([N+](=O)[O-])cc1